Calculated conformers of CC(=O)Nc1ncc(S(C)(=O)=O)cn1 (gas phase, atoms numbered as in the SMILES, hydrogens last, ±0.004 eV)

conformer	shape	relative energy (eV)
1	C1-C2-N4-C5 0°; C2-N4-C5-N6 1°; C7-C8-S9-C10 91°	0.000
2	C1-C2-N4-C5 -178°; C2-N4-C5-N6 -174°; C7-C8-S9-C10 92°	0.157